Bond strengths of CC(=O)c1cscc1O, computed (gas phase, 298.15 K, ±0.5 kcal/mol)

{"bond": "C-H", "radicals_formed": "CC(=O)c1cs[c]c1O + [H] (hydrogen atom)", "bond_dissociation_enthalpy_kcal_per_mol": 120.1}
{"bond": "C-O", "radicals_formed": "CC(=O)c1[c]csc1 + [OH] (hydroxyl radical)", "bond_dissociation_enthalpy_kcal_per_mol": 117.3}
{"bond": "C-H", "radicals_formed": "CC(=O)c1[c]scc1O + [H] (hydrogen atom)", "bond_dissociation_enthalpy_kcal_per_mol": 117.2}
{"bond": "C-C", "radicals_formed": "C[C]=O (acetyl radical) + Oc1[c]csc1", "bond_dissociation_enthalpy_kcal_per_mol": 107.9}
{"bond": "C-H", "radicals_formed": "[CH2]C(=O)c1cscc1O + [H] (hydrogen atom)", "bond_dissociation_enthalpy_kcal_per_mol": 96.8}
{"bond": "O-H", "radicals_formed": "CC(=O)c1cscc1[O] + [H] (hydrogen atom)", "bond_dissociation_enthalpy_kcal_per_mol": 89.5}
{"bond": "C-C", "radicals_formed": "[CH3] (methyl radical) + O=[C]c1cscc1O", "bond_dissociation_enthalpy_kcal_per_mol": 88.3}